Proton affinities of CN(C)COC(=O)CN, calculated (isolated molecules, 298.15 K, ±0.5 kcal/mol)

| ion formed | atom | proton affinity (kcal/mol) |
| --- | --- | --- |
| C[NH+](C)COC(=O)CN | N | 224.7 |